# Isomers, computed (gas phase, 298.15 K, from a machine-learned potential, ±1 kJ/mol)

## C13H15NO4

{"isomer": "C=C[C@H](O/C=C/CCO)c1ccc([N+](=O)[O-])cc1", "delta_h_relative_to_the_lowest_isomer_listed_kj_per_mol": 2}
{"isomer": "C=C[C@H](O/C=C\\CCO)c1ccc([N+](=O)[O-])cc1", "delta_h_relative_to_the_lowest_isomer_listed_kj_per_mol": 0}

## C6H12BrFN2

{"isomer": "NCN1CCC[C@H](F)[C@@H]1Br", "delta_h_relative_to_the_lowest_isomer_listed_kj_per_mol": 7}
{"isomer": "NCN1CCC[C@H](F)[C@H]1Br", "delta_h_relative_to_the_lowest_isomer_listed_kj_per_mol": 0}

## C9H15NOSi

{"isomer": "CC#C[C@H]1C(=O)N[C@@H]1[Si](C)(C)C", "delta_h_relative_to_the_lowest_isomer_listed_kj_per_mol": 1}
{"isomer": "CC#C[C@H]1C(=O)N[C@H]1[Si](C)(C)C", "delta_h_relative_to_the_lowest_isomer_listed_kj_per_mol": 0}

## C14H17ClO3S

{"isomer": "C[C@]1(CC(=O)c2ccc(Cl)c(O)c2)COC[C@@H](S)C1", "delta_h_relative_to_the_lowest_isomer_listed_kj_per_mol": 2}
{"isomer": "C[C@]1(CC(=O)c2ccc(Cl)c(O)c2)COC[C@H](S)C1", "delta_h_relative_to_the_lowest_isomer_listed_kj_per_mol": 0}